# Calculated tautomers (gas phase, 298.15 K, ±4 kJ/mol)

| tautomer A | tautomer B | ΔH (A to B) (kJ/mol) | ΔG (A to B) (kJ/mol) |
| --- | --- | --- | --- |
| O=S(=O)(Nc1cnnc(C(F)(F)F)c1)c1cc2ccccc2nn1 | O=S(=O)(N=c1cn[nH]c(C(F)(F)F)c1)c1cc2ccccc2nn1 | 18 | 18 |
| O=S(=O)(Nc1cnsn1)C1CCC2CCNCC2NC1 | O=S(=O)(N=c1cns[nH]1)C1CCC2CCNCC2NC1 | 55 | 56 |